Computed geometry of C#C[C@](C)(Cc1c[nH]c(C(N)=O)n1)[C@]12CCC[C@@H]1CC[C@H]1CC[C@H]12, C20H27N3O (isolated molecules, Å, at the energy minimum)

51
C20H27N3O
N -0.619 -4.663 -0.229
H -1.737 1.929 -0.727
H -1.837 4.773 1.574
C 0.270 -2.664 -0.205
H -0.282 3.423 2.717
H 0.977 1.504 3.379
H 1.347 -4.261 -3.492
C -0.807 3.786 -0.185
H -1.311 0.463 -2.076
H -0.989 -3.420 1.481
C -1.687 2.528 1.347
H -2.577 1.926 1.504
H 1.288 2.735 -1.240
H 2.567 0.018 1.305
H -3.356 -0.955 1.801
H 3.020 0.299 -0.983
H -0.950 4.200 -1.181
H 3.424 1.978 -0.741
C -0.752 -0.390 -1.696
C 0.085 -4.458 -1.362
N 0.904 -5.162 -3.470
H -1.416 2.329 3.476
C 0.305 1.388 2.526
C 1.057 1.607 1.227
C -1.943 3.970 0.846
H 1.032 -5.826 -4.209
C 2.463 1.055 0.998
H -0.121 0.385 2.582
H 0.144 4.147 0.208
H 1.201 2.694 1.169
H 0.114 -0.560 -2.332
H 0.917 -1.223 1.205
C 0.233 1.306 -0.045
C 0.172 -5.510 -2.393
C -0.789 2.461 2.592
N 0.640 -3.263 -1.387
C -0.512 -3.528 0.525
H 1.634 -1.095 -0.403
O -0.389 -6.584 -2.241
C 2.669 1.224 -0.527
H 3.193 1.628 1.570
H -1.108 -5.517 -0.022
C 0.708 -1.279 0.138
H -2.912 4.058 0.357
C 1.298 1.652 -1.109
C -2.490 -0.725 1.232
C -0.973 2.257 -0.020
H -1.386 -1.271 -1.763
C -0.317 -0.170 -0.232
C -1.510 -0.414 0.599
H 1.109 1.219 -2.087

Rotational constants (GHz): 0.543, 0.130, 0.123